**Conformers, calculated (gas phase, atoms numbered as in the SMILES, hydrogens last, ±0.004 eV)**

**CS[C@H]1C[C@H]2NCC[C@H]2[C@H]1C(=O)Nc1ncns1**

conformer,shape,ΔE (eV)
1,C1-S2-C3-C4 177°; C9-C10-C11-O12 -138°; C10-C11-N13-C14 177°; C11-N13-C14-N15 179°; hydrogen bond N13-H···N6 1.86 Å,0.000
2,C1-S2-C3-C4 -57°; C9-C10-C11-O12 -140°; C10-C11-N13-C14 177°; C11-N13-C14-N15 179°; hydrogen bond N13-H···N6 1.84 Å,0.078
3,C1-S2-C3-C4 62°; C9-C10-C11-O12 -139°; C10-C11-N13-C14 178°; C11-N13-C14-N15 178°; hydrogen bond N13-H···N6 1.85 Å,0.106
4,C1-S2-C3-C4 89°; C9-C10-C11-O12 175°; C10-C11-N13-C14 -178°; C11-N13-C14-N15 -180°,0.271

**CS[C@H]1C[C@H]2NCC[C@H]2[C@@H]1C(=O)Nc1ncns1**

conformer,shape,ΔE (eV)
1,C1-S2-C3-C4 73°; C9-C10-C11-O12 -50°; C10-C11-N13-C14 177°; C11-N13-C14-N15 -178°,0.000
2,C1-S2-C3-C4 -53°; C9-C10-C11-O12 -48°; C10-C11-N13-C14 176°; C11-N13-C14-N15 -178°,0.020
3,C1-S2-C3-C4 158°; C9-C10-C11-O12 -51°; C10-C11-N13-C14 176°; C11-N13-C14-N15 -179°,0.029
4,C1-S2-C3-C4 77°; C9-C10-C11-O12 26°; C10-C11-N13-C14 -180°; C11-N13-C14-N15 -179°,0.053
5,C1-S2-C3-C4 73°; C9-C10-C11-O12 17°; C10-C11-N13-C14 180°; C11-N13-C14-N15 -179°,0.067

**CS[C@H]1C[C@H]2NCC[C@@H]2[C@H]1C(=O)Nc1ncns1**

conformer,shape,ΔE (eV)
1,C1-S2-C3-C4 164°; C9-C10-C11-O12 -129°; C10-C11-N13-C14 176°; C11-N13-C14-N15 -174°,0.000
2,C1-S2-C3-C4 -52°; C9-C10-C11-O12 22°; C10-C11-N13-C14 -174°; C11-N13-C14-N15 176°,0.014
3,C1-S2-C3-C4 164°; C9-C10-C11-O12 -126°; C10-C11-N13-C14 177°; C11-N13-C14-N15 -174°,0.025
4,C1-S2-C3-C4 -53°; C9-C10-C11-O12 23°; C10-C11-N13-C14 -175°; C11-N13-C14-N15 176°,0.042
5,C1-S2-C3-C4 57°; C9-C10-C11-O12 -6°; C10-C11-N13-C14 -180°; C11-N13-C14-N15 176°,0.106

**CS[C@H]1C[C@@H]2NCC[C@H]2[C@H]1C(=O)Nc1ncns1**

conformer,shape,ΔE (eV)
1,C1-S2-C3-C4 -178°; C9-C10-C11-O12 -73°; C10-C11-N13-C14 -179°; C11-N13-C14-N15 -177°,0.000
2,C1-S2-C3-C4 -54°; C9-C10-C11-O12 18°; C10-C11-N13-C14 -175°; C11-N13-C14-N15 175°,0.038
3,C1-S2-C3-C4 68°; C9-C10-C11-O12 20°; C10-C11-N13-C14 -175°; C11-N13-C14-N15 176°,0.043
4,C1-S2-C3-C4 63°; C9-C10-C11-O12 -75°; C10-C11-N13-C14 -177°; C11-N13-C14-N15 -179°,0.055
5,C1-S2-C3-C4 67°; C9-C10-C11-O12 21°; C10-C11-N13-C14 -175°; C11-N13-C14-N15 176°,0.080

**Nc1ccc(CC(=O)c2ccccc2)cc1**

conformer,shape,ΔE (eV)
1,H17-N1-C2-C3 156°; C4-C5-C6-C7 -132°; C5-C6-C7-O8 -103°; C6-C7-C9-C10 -4°,0.000
2,H17-N1-C2-C3 25°; C4-C5-C6-C7 46°; C5-C6-C7-O8 -103°; C6-C7-C9-C10 174°,0.001
3,H17-N1-C2-C3 156°; C4-C5-C6-C7 -131°; C5-C6-C7-O8 -104°; C6-C7-C9-C10 5°,0.002

**CC(=O)C[SiH2]Cc1ccc(C(F)(F)F)cc1**

conformer,shape,ΔE (eV)
1,C1-C2-C4-Si5 -100°; C2-C4-Si5-C6 -66°; C4-Si5-C6-C7 -62°; Si5-C6-C7-C8 -85°; C9-C10-C11-F12 -23°,0.000
2,C1-C2-C4-Si5 -99°; C2-C4-Si5-C6 -68°; C4-Si5-C6-C7 -60°; Si5-C6-C7-C8 -83°; C9-C10-C11-F12 -84°,0.002
3,C1-C2-C4-Si5 -158°; C2-C4-Si5-C6 50°; C4-Si5-C6-C7 41°; Si5-C6-C7-C8 75°; C9-C10-C11-F12 -98°,0.043
4,C1-C2-C4-Si5 78°; C2-C4-Si5-C6 40°; C4-Si5-C6-C7 -76°; Si5-C6-C7-C8 -72°; C9-C10-C11-F12 -54°,0.050
5,C1-C2-C4-Si5 -170°; C2-C4-Si5-C6 -64°; C4-Si5-C6-C7 -44°; Si5-C6-C7-C8 -81°; C9-C10-C11-F12 -30°,0.054